Conformers, calculated (gas phase, atoms numbered as in the SMILES, hydrogens last, from a machine-learned potential, ±0.4 kJ/mol):

CN(/C=C/S(C)(=O)=O)CCN

| conformer | shape | relative energy (kJ/mol) |
| --- | --- | --- |
| 1 | C1-N2-C3-C4 3°; C3-C4-S5-C6 113°; C1-N2-C9-C10 68°; N2-C9-C10-N11 59°; C9-C10-N11-H24 -57° | 0.0 |
| 2 | C1-N2-C3-C4 2°; C3-C4-S5-C6 108°; C1-N2-C9-C10 68°; N2-C9-C10-N11 62°; C9-C10-N11-H24 175° | 0.2 |
| 3 | C1-N2-C3-C4 -1°; C3-C4-S5-C6 108°; C1-N2-C9-C10 -91°; N2-C9-C10-N11 59°; C9-C10-N11-H24 -74° | 0.7 |
| 4 | C1-N2-C3-C4 6°; C3-C4-S5-C6 -107°; C1-N2-C9-C10 73°; N2-C9-C10-N11 -179°; C9-C10-N11-H24 -71° | 2.0 |
| 5 | C1-N2-C3-C4 -4°; C3-C4-S5-C6 108°; C1-N2-C9-C10 -74°; N2-C9-C10-N11 178°; C9-C10-N11-H24 -75° | 3.7 |

CN(/C=C/S(C)(=O)=O)CF

| conformer | shape | relative energy (kJ/mol) |
| --- | --- | --- |
| 1 | C1-N2-C3-C4 -7°; C3-C4-S5-C6 -111°; C1-N2-C9-F10 -72° | 0.0 |
| 2 | C1-N2-C3-C4 -7°; C3-C4-S5-C6 110°; C1-N2-C9-F10 -71° | 1.6 |
| 3 | C1-N2-C3-C4 -157°; C3-C4-S5-C6 -113°; C1-N2-C9-F10 81° | 7.4 |